# Proton affinities, computed (gas phase, 298.15 K, machine-learned potential, ±0.5 kcal/mol)

## CCCNC(=O)NCc1ccccc1

| ion formed | atom | proton affinity (kcal/mol) |
| --- | --- | --- |
| CCCNC(=[OH+])NCc1ccccc1 | O | 223.9 |

## CCNC(=O)NCC(C)C

| ion formed | atom | proton affinity (kcal/mol) |
| --- | --- | --- |
| CCNC(=[OH+])NCC(C)C | O | 221.8 |

## CCNC(=O)NCC(F)(F)F

| ion formed | atom | proton affinity (kcal/mol) |
| --- | --- | --- |
| CCNC(=[OH+])NCC(F)(F)F | O | 212.5 |

## CCNC(=O)NCC(N)=O

| ion formed | atom | proton affinity (kcal/mol) |
| --- | --- | --- |
| CCNC(=[OH+])NCC(N)=O | O | 227.6 |

## CCNC(=O)NCC=O

| ion formed | atom | proton affinity (kcal/mol) |
| --- | --- | --- |
| CCNC(=[OH+])NCC=O | O | 218.7 |

## CCNC(=O)NCCc1ccccc1

| ion formed | atom | proton affinity (kcal/mol) |
| --- | --- | --- |
| CCNC(=[OH+])NCCc1ccccc1 | O | 225.3 |

## CCNC(=O)NCN

| ion formed | atom | proton affinity (kcal/mol) |
| --- | --- | --- |
| CCNC(=[OH+])NCN | O | 228.2 |
| CCNC(=O)NC[NH3+] | N | 226.6 |

## CCNC(=O)NCN(C)C

| ion formed | atom | proton affinity (kcal/mol) |
| --- | --- | --- |
| CCNC(=O)NC[NH+](C)C | N | 236.1 |
| CCNC(=[OH+])NCN(C)C | O | 231.3 |